Computed conformers of CCc1c[nH]c(NC[C@H]2CC[C@H]3NCC[C@H]3CN2)n1 (isolated molecules, atoms numbered as in the SMILES, hydrogens last, from a machine-learned potential, ±0.1 kcal/mol):

conformer,shape,energy above the lowest (kcal/mol)
1,C1-C2-C3-C4 117°; N5-C6-N7-C8 -46°; C6-N7-C8-C9 95°; N7-C8-C9-C10 158°; hydrogen bond N5-H···N18 1.97 Å,0.00
2,C1-C2-C3-C4 -2°; N5-C6-N7-C8 44°; C6-N7-C8-C9 -89°; N7-C8-C9-C10 -44°; hydrogen bond N5-H···N18 1.96 Å,0.82
3,C1-C2-C3-C4 117°; N5-C6-N7-C8 -51°; C6-N7-C8-C9 168°; N7-C8-C9-C10 175°,2.51
4,C1-C2-C3-C4 -119°; N5-C6-N7-C8 -65°; C6-N7-C8-C9 -72°; N7-C8-C9-C10 174°,2.61
5,C1-C2-C3-C4 -121°; N5-C6-N7-C8 -76°; C6-N7-C8-C9 -74°; N7-C8-C9-C10 173°,2.63